**Conformers (calculated, isolated molecules, atoms numbered as in the SMILES, hydrogens last, ±0.004 eV)**

O/N=C\[C@H]1OC[C@H](CN2CC[C@H]3CS[C@@H]3C2)[C@H](C(F)(F)F)S1:

conformer: shape | energy above the lowest (eV)
1: H23-O1-N2-C3 -180°; N2-C3-C4-O5 154°; C6-C7-C8-N9 179°; C7-C8-N9-C10 -76°; C7-C17-C18-F19 59°; C3 on C4 equatorial; C8 on C7 equatorial; C18 on C17 axial; C8 on N9 equatorial; C13 on C12 equatorial; S14 on C15 equatorial | 0.000
2: H23-O1-N2-C3 -180°; N2-C3-C4-O5 154°; C6-C7-C8-N9 64°; C7-C8-N9-C10 -157°; C7-C17-C18-F19 179°; C3 on C4 equatorial; C8 on C7 equatorial; C18 on C17 axial; C8 on N9 equatorial; C13 on C12 equatorial; S14 on C15 equatorial | 0.030
3: H23-O1-N2-C3 -179°; N2-C3-C4-O5 153°; C6-C7-C8-N9 178°; C7-C8-N9-C10 150°; C7-C17-C18-F19 58°; C3 on C4 equatorial; C8 on C7 equatorial; C18 on C17 axial; C8 on N9 axial; C13 on C12 equatorial; S14 on C15 equatorial | 0.092

O/N=C/[C@H]1Oc2nc[nH]c2[C@H]1/C=N/[C@@H]1CCC[C@@H]2SCCC[C@@H]2S1:

1: H25-O1-N2-C3 176°; N2-C3-C4-O5 131°; C10-C11-C12-N13 -8°; C12-N13-C14-C15 -111° | 0.000
2: H25-O1-N2-C3 177°; N2-C3-C4-O5 130°; C10-C11-C12-N13 -10°; C12-N13-C14-C15 -111°; C17 on C18 axial; S24 on C23 equatorial | 0.000
3: H25-O1-N2-C3 178°; N2-C3-C4-O5 129°; C10-C11-C12-N13 -140°; C12-N13-C14-C15 109° | 0.049
4: H25-O1-N2-C3 179°; N2-C3-C4-O5 121°; C10-C11-C12-N13 -140°; C12-N13-C14-C15 -134°; C17 on C18 axial; S24 on C23 equatorial | 0.068

O/N=C/[C@H]1Oc2nc[nH]c2[C@H]1/C=N\[C@H]1CCC[C@H]2SCCC[C@@H]2S1:

1: H25-O1-N2-C3 -177°; N2-C3-C4-O5 -143°; C10-C11-C12-N13 -103°; C12-N13-C14-C15 155°; C17 on C18 equatorial; S24 on C23 equatorial | 0.000
2: H25-O1-N2-C3 178°; N2-C3-C4-O5 123°; C10-C11-C12-N13 25°; C12-N13-C14-C15 103°; C17 on C18 equatorial; S24 on C23 equatorial | 0.120
3: H25-O1-N2-C3 -179°; N2-C3-C4-O5 -21°; C10-C11-C12-N13 -132°; C12-N13-C14-C15 160°; C17 on C18 equatorial; S24 on C23 equatorial | 0.124
4: H25-O1-N2-C3 176°; N2-C3-C4-O5 128°; C10-C11-C12-N13 -145°; C12-N13-C14-C15 -102° | 0.228
5: H25-O1-N2-C3 -179°; N2-C3-C4-O5 125°; C10-C11-C12-N13 -159°; C12-N13-C14-C15 110° | 0.238

O/N=C/[C@H]1Oc2nc[nH]c2[C@@H]1/C=N\[C@H]1CCC[C@@H]2SCCC[C@@H]2S1:

1: H25-O1-N2-C3 178°; N2-C3-C4-O5 128°; C10-C11-C12-N13 89°; C12-N13-C14-C15 139° | 0.000
2: H25-O1-N2-C3 179°; N2-C3-C4-O5 124°; C10-C11-C12-N13 -58°; C12-N13-C14-C15 104°; C17 on C18 axial; S24 on C23 equatorial | 0.020
3: H25-O1-N2-C3 -178°; N2-C3-C4-O5 -142°; C10-C11-C12-N13 146°; C12-N13-C14-C15 150° | 0.117
4: H25-O1-N2-C3 -179°; N2-C3-C4-O5 -146°; C10-C11-C12-N13 165°; C12-N13-C14-C15 147° | 0.124
5: H25-O1-N2-C3 -179°; N2-C3-C4-O5 -7°; C10-C11-C12-N13 136°; C12-N13-C14-C15 -77°; C17 on C18 axial; S24 on C23 equatorial | 0.223